Proton affinities of CSC1CCC(CC(C)=O)C1, calculated (gas phase, 298.15 K, ±2 kJ/mol):

| ion formed | atom | proton affinity (kJ/mol) |
| --- | --- | --- |
| CSC1CCC(CC(C)=[OH+])C1 | O | 903.0 |
| C[SH+]C1CCC(CC(C)=O)C1 | S | 895.2 |